# Computed enthalpies of isomers (gas phase, 298.15 K)

## C5H7N3O2 (±0.2 kcal/mol)

isomer,relative enthalpy (kcal/mol)
N#CC/C=N\OC(=O)CN,0.0
N#CC/C=N/OC(=O)CN,0.2

## C9H14N4OS (±0.7 kcal/mol)

isomer,relative enthalpy (kcal/mol)
O=C(Nc1cnsn1)NC1CCCCC1,0.0
CSC[C@H](C)c1ncnc(NC(C)=O)n1,2.1
O=C(Nc1cnns1)NC1CCCCC1,23.1
O=C(N[C@H]1CCNCCS1)c1cc[nH]n1,32.1
CN[C@]1(N)CC[C@H]1C(=O)Nc1cnsc1,38.0
O=C(Nc1nnns1)C1CCCCCC1,39.7
CNC1(C(=O)c2ccsn2)CNCNC1,43.8
CN(C)[C@H]1CC[C@H]1C(=O)Nc1csnn1,56.7
CN(c1nnco1)[C@H]1CC[C@@H]2NSC[C@H]12,56.8
N[C@H]1[C@H]2C[C@H]2[C@@]1(CSc1c[nH]cn1)NO,97.0

## C6H12O4 (±0.5 kcal/mol)

isomer,relative enthalpy (kcal/mol)
C[C@H](O)[C@@H](O)CCC(=O)O,0.0
CC[C@](O)(CC(=O)O)OC,3.6
CCCOC(=O)[C@H](O)CO,12.7
CC(=O)OCOCCCO,20.1
COCC(O)(O)C[C@H]1CO1,51.3
CO[C@H](O)[C@H](O)C[C@H]1CO1,52.6